Deprotonation enthalpies, computed (gas phase, 298.15 K, machine-learned potential, ±0.02 eV)

CC(=O)NC(Cl)CO

ion formed,atom,deprotonation enthalpy (eV)
CC(=O)[N-]C(Cl)CO,N,14.863
[CH2-]C(=O)NC(Cl)CO,C,15.941

CC(C)C(Cl)CO

ion formed,atom,deprotonation enthalpy (eV)
CC(C)C(Cl)C[O-],O,15.854

COc1ccc(C(Cl)CO)cc1

ion formed,atom,deprotonation enthalpy (eV)
COc1ccc(C(Cl)C[O-])cc1,O,15.815

CS(=O)(=O)C(Cl)CO

ion formed,atom,deprotonation enthalpy (eV)
[CH2-]S(=O)(=O)C(Cl)CO,C,15.244
CS(=O)(=O)C(Cl)C[O-],O,15.273
CS(=O)(=O)[C-](Cl)CO,C,15.306

O=C(O)CC(Cl)CO

ion formed,atom,deprotonation enthalpy (eV)
O=C([O-])CC(Cl)CO,O,14.209
O=C(O)CC(Cl)C[O-],O,15.598

O=[N+]([O-])C(Cl)CO

ion formed,atom,deprotonation enthalpy (eV)
O=[N+]([O-])[C-](Cl)CO,C,14.722
O=[N+]([O-])C(Cl)C[O-],O,15.363

OCC(Cl)B(O)O

ion formed,atom,deprotonation enthalpy (eV)
[O-]B(O)C(Cl)CO,O,14.764

OCC(Cl)C(F)(F)F

ion formed,atom,deprotonation enthalpy (eV)
[O-]CC(Cl)C(F)(F)F,O,15.655